Computed reaction enthalpies from bond strengths (isolated molecules, 298.15 K, bond dissociation enthalpies in kJ/mol, from a machine-learned potential, ±2 kJ/mol):

CCC1CNC1=O + ClCl (chlorine) → CCC1C(=O)NC1Cl + Cl (hydrogen chloride); broken C-H in CCC1CNC1=O 410.3, Cl-Cl in ClCl (chlorine) 242.0; formed C-Cl in CCC1C(=O)NC1Cl 352.7, H-Cl in Cl (hydrogen chloride) 431.1; ΔH 652.3 - 783.8 = -131.5 kJ/mol

CC(=O)NCC(N)CCc1ccccc1 + C (methane) → CCCC(N)CNC(C)=O + c1ccccc1 (benzene); broken C-C in CC(=O)NCC(N)CCc1ccccc1 428.8, C-H in C (methane) 438.0; formed C-C in CCCC(N)CNC(C)=O 372.2, C-H in c1ccccc1 (benzene) 471.0; ΔH 866.8 - 843.2 = 23.6 kJ/mol

CC(C)(C)C=CC=NC(=O)O + C (methane) → CN=CC=CC(C)(C)C + O=CO (formic acid); broken N-C in CC(C)(C)C=CC=NC(=O)O 347.9, C-H in C (methane) 438.0; formed N-C in CN=CC=CC(C)(C)C 316.6, C-H in O=CO (formic acid) 411.6; ΔH 785.9 - 728.2 = 57.7 kJ/mol